## Calculated electron affinities of radicals (gas phase, 298.15 K, ±2 kJ/mol)

radical: anion, electron affinity (kJ/mol)
- CN=C(C[O])c1ccc(C#N)cc1: CN=C(C[O-])c1ccc(C#N)cc1, 266